Reaction enthalpies from bond strengths (computed, gas phase, 298.15 K, bond dissociation enthalpies in kJ/mol, ±2 kJ/mol)

C#Cc1cnc(N)nc1 + chloromethane (CCl) → C#Cc1cnc(C)nc1 + NCl
Broken: C-N in C#Cc1cnc(N)nc1 471.2, C-Cl in chloromethane (CCl) 349.7
Formed: C-C in C#Cc1cnc(C)nc1 432.9, N-Cl in NCl 256.4
ΔH = 820.9 - 689.3 = 131.6 kJ/mol